Interaction energies, calculated (gas phase, molecules kept rigid in the shapes that they have in contact, zero with the same shapes far apart, from a machine-learned potential, ±0.004 eV):

**OC=O and ClCl, O···Cl**

| distance (Å) | interaction energy (eV) |
| --- | --- |
| 2.36 | -0.056 |
| 2.56 | -0.145 |
| 2.76 | -0.165 |
| 2.96 | -0.153 |
| 3.16 | -0.130 |
| 3.46 | -0.093 |
| 3.76 | -0.063 |
| 4.26 | -0.032 |
| 4.76 | -0.016 |
| 5.76 | -0.003 |
| 6.76 | 0.000 |
| 8.76 | 0.000 |

**COC(=O)CBr and CNC, Br···C**

| distance (Å) | interaction energy (eV) |
| --- | --- |
| 3.66 | -0.129 |
| 3.86 | -0.240 |
| 4.06 | -0.265 |
| 4.26 | -0.251 |
| 4.46 | -0.220 |
| 4.76 | -0.168 |
| 5.06 | -0.124 |
| 5.56 | -0.073 |
| 6.06 | -0.043 |
| 7.06 | -0.017 |
| 8.06 | -0.007 |
| 10.06 | -0.002 |

**C=C(C)CCN and CCl, N···Cl**

| distance (Å) | interaction energy (eV) |
| --- | --- |
| 3.06 | -0.104 |
| 3.26 | -0.179 |
| 3.46 | -0.197 |
| 3.66 | -0.187 |
| 3.86 | -0.165 |
| 4.16 | -0.129 |
| 4.46 | -0.098 |
| 4.96 | -0.061 |
| 5.46 | -0.038 |
| 6.46 | -0.017 |
| 7.46 | -0.009 |
| 9.46 | -0.003 |

**COC(=O)CN and CC=O, O···C**

| distance (Å) | interaction energy (eV) |
| --- | --- |
| 2.44 | -0.180 |
| 2.64 | -0.277 |
| 2.84 | -0.300 |
| 3.04 | -0.286 |
| 3.24 | -0.257 |
| 3.54 | -0.206 |
| 3.84 | -0.161 |
| 4.34 | -0.105 |
| 4.84 | -0.071 |
| 5.84 | -0.034 |
| 6.84 | -0.019 |
| 8.84 | -0.008 |